Bonds broken and formed, calculated (isolated molecules, 298.15 K, bond dissociation enthalpies in kJ/mol, from a machine-learned potential, ±2 kJ/mol)

NC(=O)C1CCCC(CO)C1 + methane, C → CC1CCCC(CO)C1 + formamide, NC=O
Broken: C-C in NC(=O)C1CCCC(CO)C1 362.2, C-H in methane, C 438.0
Formed: C-C in CC1CCCC(CO)C1 373.4, C-H in formamide, NC=O 392.6
ΔH = 800.2 - 766.0 = 34.2 kJ/mol